## Torsional profiles (calculated, isolated molecules, the rest relaxed at each angle, atoms numbered as in the SMILES, hydrogens last, from a machine-learned potential, ±0.004 eV)

### C#Cc1ccc(OC)cc1

C5-C6-O7-C8 angle (degrees)  relative energy (eV)
0                            0.000
30                           0.048
60                           0.128
90                           0.147
120                          0.131
150                          0.053
180                          0.000
210                          0.053
240                          0.131
270                          0.147
300                          0.128
330                          0.048

### N=C/C=C/C(F)F

C3-C4-C5-F6 angle (degrees)  relative energy (eV)
0                            0.013
30                           0.034
60                           0.082
90                           0.039
120                          0.000
150                          0.034
180                          0.082
210                          0.034
240                          0.000
270                          0.039
300                          0.082
330                          0.034

### CO[C@@](C)(O)[SiH3]

C1-O2-C3-C4 angle (degrees)  relative energy (eV)
0                            0.248
30                           0.183
60                           0.151
90                           0.171
120                          0.199
150                          0.073
180                          0.000
210                          0.090
240                          0.206
270                          0.149
300                          0.104
330                          0.171

### CC(=N)NC(C)=O

C1-C2-N4-C5 angle (degrees)  relative energy (eV)
0                            0.000
30                           0.026
60                           0.122
90                           0.294
120                          0.412
150                          0.355
180                          0.338
210                          0.355
240                          0.412
270                          0.294
300                          0.122
330                          0.026

### CO/C=C/[SiH3]

C1-O2-C3-C4 angle (degrees)  relative energy (eV)
0                            0.000
30                           0.093
60                           0.270
90                           0.303
120                          0.213
150                          0.125
180                          0.099
210                          0.125
240                          0.213
270                          0.303
300                          0.270
330                          0.093